Computed conformers (gas phase, atoms numbered as in the SMILES, hydrogens last, machine-learned potential, ±0.1 kcal/mol)

C[Si](C)(C)C[SiH2]c1ccncc1:

conformer: shape | ΔE (kcal/mol)
- 1: C1-Si2-C5-Si6 63°; Si2-C5-Si6-C7 -66°; C5-Si6-C7-C8 121° | 0.00
- 2: C1-Si2-C5-Si6 -180°; Si2-C5-Si6-C7 180°; C5-Si6-C7-C8 89° | 0.44
- 3: C1-Si2-C5-Si6 -178°; Si2-C5-Si6-C7 -174°; C5-Si6-C7-C8 137° | 0.47

O=C(O)C[C@@H](Cl)[C@H]1CO1:

- 1: O1-C2-O3-H10 1°; O1-C2-C4-C5 22°; C2-C4-C5-Cl6 75°; C4-C5-C7-C8 -26° | 0.00
- 2: O1-C2-O3-H10 -1°; O1-C2-C4-C5 -18°; C2-C4-C5-Cl6 167°; C4-C5-C7-C8 96° | 0.04
- 3: O1-C2-O3-H10 0°; O1-C2-C4-C5 -9°; C2-C4-C5-Cl6 168°; C4-C5-C7-C8 -134° | 0.22
- 4: O1-C2-O3-H10 -4°; O1-C2-C4-C5 131°; C2-C4-C5-Cl6 178°; C4-C5-C7-C8 -22° | 0.71
- 5: O1-C2-O3-H10 0°; O1-C2-C4-C5 32°; C2-C4-C5-Cl6 69°; C4-C5-C7-C8 -136° | 0.90

FC(F)(F)[C@@H]1CCCCN[C@@H]1Sc1ccnnn1:

- 1: F1-C2-C5-C6 -57°; N10-C11-S12-C13 69°; C11-S12-C13-C14 175° | 0.00
- 2: F1-C2-C5-C6 172°; N10-C11-S12-C13 69°; C11-S12-C13-C14 175°; hydrogen bond N10-H···N18 2.26 Å | 0.85
- 3: F1-C2-C5-C6 -168°; N10-C11-S12-C13 76°; C11-S12-C13-C14 -180° | 4.21
- 4: F1-C2-C5-C6 -67°; N10-C11-S12-C13 81°; C11-S12-C13-C14 177° | 5.41

FC(F)(F)[C@@H]1CCCCN[C@H]1Sc1ccnnn1:

- 1: F1-C2-C5-C6 -55°; N10-C11-S12-C13 -68°; C11-S12-C13-C14 -177°; hydrogen bond N10-H···N18 2.28 Å | 0.00
- 2: F1-C2-C5-C6 66°; N10-C11-S12-C13 -152°; C11-S12-C13-C14 172° | 2.55
- 3: F1-C2-C5-C6 -56°; N10-C11-S12-C13 62°; C11-S12-C13-C14 -179°; hydrogen bond N10-H···N18 2.23 Å | 3.60
- 4: F1-C2-C5-C6 -170°; N10-C11-S12-C13 67°; C11-S12-C13-C14 173°; hydrogen bond N10-H···N18 2.22 Å | 3.74

C=CCc1ccc(C(=O)O)[nH]1:

- 1: C1-C2-C3-C4 114°; C2-C3-C4-C5 138°; C6-C7-C8-O9 -180°; C7-C8-O10-H19 -180° | 0.00
- 2: C1-C2-C3-C4 -5°; C2-C3-C4-C5 103°; C6-C7-C8-O9 180°; C7-C8-O10-H19 -180° | 0.53
- 3: C1-C2-C3-C4 115°; C2-C3-C4-C5 137°; C6-C7-C8-O9 0°; C7-C8-O10-H19 180° | 1.21
- 4: C1-C2-C3-C4 122°; C2-C3-C4-C5 -85°; C6-C7-C8-O9 -180°; C7-C8-O10-H19 180° | 1.48
- 5: C1-C2-C3-C4 -5°; C2-C3-C4-C5 104°; C6-C7-C8-O9 0°; C7-C8-O10-H19 -180° | 1.79

C=CCC(C)(C)C1CC1:

- 1: C1-C2-C3-C4 119°; C2-C3-C4-C5 180°; C3-C4-C7-C8 -93° | 0.00
- 2: C1-C2-C3-C4 113°; C2-C3-C4-C5 176°; C3-C4-C7-C8 146° | 0.23
- 3: C1-C2-C3-C4 113°; C2-C3-C4-C5 60°; C3-C4-C7-C8 -78° | 0.29
- 4: C1-C2-C3-C4 116°; C2-C3-C4-C5 -60°; C3-C4-C7-C8 158° | 0.34
- 5: C1-C2-C3-C4 114°; C2-C3-C4-C5 -61°; C3-C4-C7-C8 -84° | 0.42